Electron affinities of radicals, computed (gas phase, 298.15 K, ±0.4 kcal/mol)

radical      anion         electron affinity (kcal/mol)
C=CC(C)C[S]  C=CC(C)C[S-]  48.7